## Computed conformers of C/C(=C\CCO)CF (gas phase, atoms numbered as in the SMILES, hydrogens last, ±0.1 kcal/mol)

conformer  shape                                                                    energy above the lowest (kcal/mol)
1          C2-C3-C4-C5 -101°; C3-C4-C5-O6 64°; C4-C5-O6-H17 -58°; C1-C2-C7-F8 60°   0.00
2          C2-C3-C4-C5 120°; C3-C4-C5-O6 64°; C4-C5-O6-H17 -174°; C1-C2-C7-F8 -59°  1.50
3          C2-C3-C4-C5 102°; C3-C4-C5-O6 175°; C4-C5-O6-H17 179°; C1-C2-C7-F8 58°   1.63
4          C2-C3-C4-C5 102°; C3-C4-C5-O6 179°; C4-C5-O6-H17 -64°; C1-C2-C7-F8 -59°  1.67
5          C2-C3-C4-C5 97°; C3-C4-C5-O6 -69°; C4-C5-O6-H17 170°; C1-C2-C7-F8 -58°   1.82